Reaction enthalpies from bond strengths, calculated (isolated molecules, 298.15 K, bond dissociation enthalpies in kcal/mol, ±0.5 kcal/mol)

COc1cccnc1Cl + C (methane) → COc1cc(C)cnc1Cl + [H][H] (hydrogen); broken C-H in COc1cccnc1Cl 113.5, C-H in C (methane) 104.7; formed C-C in COc1cc(C)cnc1Cl 104.3, H-H in [H][H] (hydrogen) 104.1; ΔH 218.2 - 208.4 = 9.8 kcal/mol